Relaxed molecules, computed positions (Å). Atoms in no particular order

Positions:
O1 1.801 -1.331 0.574
C2 1.103 -0.686 -0.168
H3 1.149 -1.870 -1.900
C4 -0.279 1.021 -1.184
O5 -0.357 -0.229 -3.284
N6 0.815 -1.021 -1.474
H7 -1.052 -0.332 3.231
O8 -1.462 -0.635 1.167
H9 -1.358 1.121 -1.088
H10 0.246 -1.247 2.290
H11 0.107 1.944 -1.614
C12 -0.603 0.501 1.255
C13 0.012 -0.114 -2.145
H14 1.165 1.351 0.433
H15 -1.122 1.425 1.485
C16 0.400 0.632 0.137
C17 -0.563 -0.531 2.287

Bonds of each atom but hydrogen, with their lengths:
O1: C2 1.206
C2: O1 1.206, N6 1.379, C16 1.525
C4: H9 1.088, H11 1.089, C13 1.515, C16 1.535
O5: C13 1.203
N6: C2 1.379, H3 1.007, C13 1.385
O8: C12 1.427, C17 1.440
C12: O8 1.427, H15 1.084, C16 1.508, C17 1.460
C13: C4 1.515, O5 1.203, N6 1.385
C16: C2 1.525, C4 1.535, C12 1.508, H14 1.091
C17: H7 1.082, O8 1.440, H10 1.080, C12 1.460

Double bonds: O1=C2, O5=C13

SMILES: O=C1C[C@@H]([C@@H]2CO2)C(=O)N1

Atoms in the order of the SMILES: O5, C13, C4, C16, C12, C17, O8, C2, O1, N6

---

Positions:
C1 -0.040 -0.417 1.837
H2 -2.013 -2.078 -0.375
C3 -1.329 -1.332 0.000
C4 0.566 1.698 -1.242
N5 -1.823 -3.237 2.898
O6 1.704 0.587 -2.940
H7 -0.116 1.923 -2.054
O8 2.872 1.394 -1.296
C9 -1.420 -2.405 2.200
C10 0.434 0.583 0.999
H11 0.268 -0.459 2.871
H12 0.848 2.593 -0.698
H13 -1.155 -0.293 -1.865
H14 1.123 1.324 1.379
N15 1.825 1.193 -1.889
C16 -0.923 -1.373 1.336
C17 0.028 0.633 -0.333
C18 -0.851 -0.328 -0.829

Bonds of each atom but hydrogen, with their lengths:
C1: C10 1.388, H11 1.080, C16 1.394
C3: H2 1.079, C16 1.397, C18 1.387
C4: H7 1.084, H12 1.085, N15 1.503, C17 1.500
N5: C9 1.158
O6: N15 1.219
O8: N15 1.220
C9: N5 1.158, C16 1.435
C10: C1 1.388, H14 1.081, C17 1.393
N15: C4 1.503, O6 1.219, O8 1.220
C16: C1 1.394, C3 1.397, C9 1.435
C17: C4 1.500, C10 1.393, C18 1.394
C18: C3 1.387, H13 1.080, C17 1.394

Double bond: O8=N15
Triple bond: N5#C9
Aromatic bonds: C1:C10, C1:C16, C3:C16, C3:C18, C10:C17, C17:C18

SMILES: N#Cc1ccc(C[N+](=O)[O-])cc1

Atoms in the order of the SMILES: N5, C9, C16, C3, C18, C17, C4, N15, O8, O6, C10, C1

---

Positions:
F1 0.487 -2.832 1.048
H2 2.214 1.260 3.160
H3 -0.400 1.028 -2.220
H4 0.768 2.177 -0.612
C5 -1.498 0.018 -0.656
C6 -1.366 0.723 -1.849
C7 -3.768 0.670 -2.143
H8 -2.837 -0.911 0.721
H9 0.992 -0.209 -1.306
H10 -4.645 0.922 -2.718
C11 1.831 -0.530 2.016
O12 -0.462 -0.366 0.142
F13 2.590 -3.117 0.726
C14 1.856 1.817 1.139
C15 1.814 -0.915 0.542
C16 0.868 -0.012 -0.240
C17 1.161 1.433 0.067
H18 3.502 0.837 2.060
C19 -2.508 1.041 -2.584
H20 2.042 2.873 1.291
H21 0.809 -0.554 2.393
H22 -4.862 -0.334 -0.588
H23 -2.397 1.587 -3.510
F24 1.297 -2.681 -0.942
H25 2.812 -0.766 0.120
C26 2.413 0.871 2.160
C27 1.527 -2.387 0.344
C28 -2.763 -0.359 -0.205
H29 2.416 -1.248 2.591
C30 -3.887 -0.034 -0.945

Bonds of each atom but hydrogen, with their lengths:
F1: C27 1.332
C5: C6 1.392, O12 1.363, C28 1.395
C6: H3 1.079, C5 1.392, C19 1.395
C7: H10 1.079, C19 1.386, C30 1.395
C11: C15 1.524, H21 1.090, C26 1.524, H29 1.090
O12: C5 1.363, C16 1.428
F13: C27 1.345
C14: C17 1.334, H20 1.083, C26 1.499
C15: C11 1.524, C16 1.524, H25 1.094, C27 1.513
C16: H9 1.091, O12 1.428, C15 1.524, C17 1.506
C17: H4 1.081, C14 1.334, C16 1.506
C19: C6 1.395, C7 1.386, H23 1.081
F24: C27 1.339
C26: H2 1.091, C11 1.524, C14 1.499, H18 1.094
C27: F1 1.332, F13 1.345, C15 1.513, F24 1.339
C28: C5 1.395, H8 1.081, C30 1.384
C30: C7 1.395, H22 1.081, C28 1.384

Double bond: C14=C17
Aromatic bonds: C5:C6, C5:C28, C6:C19, C7:C19, C7:C30, C28:C30

SMILES: FC(F)(F)[C@@H]1CCC=C[C@@H]1Oc1ccccc1

Atoms in the order of the SMILES: F1, C27, F24, F13, C15, C11, C26, C14, C17, C16, O12, C5, C6, C19, C7, C30, C28

---

Positions:
C1 -2.735 -0.494 0.955
H2 1.656 1.948 1.162
H3 -4.063 1.416 -1.258
C4 -0.319 0.055 1.059
H5 2.989 0.240 -3.195
C6 1.988 1.039 1.641
C7 2.083 0.108 -0.736
C8 2.265 -0.107 0.718
O9 -3.674 -1.161 1.320
C10 -4.143 0.613 -0.534
H11 -1.284 -1.380 2.281
C12 2.578 -0.709 -2.862
C13 -1.372 -0.642 1.496
O14 -2.830 0.458 0.012
H15 1.099 -0.814 2.441
H16 -4.850 0.870 0.250
C17 1.028 -0.112 1.622
H18 3.034 -0.815 0.981
H19 2.625 1.155 2.503
O20 2.716 -0.840 -1.442
H21 3.134 -1.538 -3.285
H22 -4.466 -0.307 -1.013
H23 1.530 -0.763 -3.145
H24 -0.443 0.777 0.263
O25 1.449 1.003 -1.237

Bonds of each atom but hydrogen, with their lengths:
C1: O9 1.208, C13 1.474, O14 1.343
C4: C13 1.336, C17 1.469, H24 1.082
C6: H2 1.080, C8 1.497, C17 1.499, H19 1.078
C7: C8 1.481, O20 1.341, O25 1.206
C8: C6 1.497, C7 1.481, C17 1.532, H18 1.078
O9: C1 1.208
C10: H3 1.084, O14 1.430, H16 1.087, H22 1.086
C12: H5 1.086, O20 1.433, H21 1.084, H23 1.087
C13: C1 1.474, C4 1.336, H11 1.081
O14: C1 1.343, C10 1.430
C17: C4 1.469, C6 1.499, C8 1.532, H15 1.081
O20: C7 1.341, C12 1.433
O25: C7 1.206

Double bonds: C1=O9, C4=C13, C7=O25

SMILES: COC(=O)/C=C/[C@@H]1C[C@@H]1C(=O)OC

Atoms in the order of the SMILES: C10, O14, C1, O9, C13, C4, C17, C6, C8, C7, O25, O20, C12